# Calculated geometry (gas phase, Å, at the energy minimum)

## C[P@@](CC(C)(C)C)[C@@H]1C[C@](/C=N/O)(Cc2nnn[nH]2)N1, C12H23N6OP

Rotational constants (GHz): 0.336, 0.220, 0.162

43
C12H23N6OP
C -0.8970 -2.8212 -0.3161
P -0.9731 -1.0002 -0.5703
C -2.2953 -0.6401 0.6779
C -2.9764 0.7341 0.6066
C -3.7081 0.8943 -0.7240
C -1.9487 1.8513 0.7595
C -3.9869 0.8215 1.7495
C 0.5655 -0.6093 0.3792
C 1.2346 0.7767 0.2569
C 2.5571 0.0064 0.0177
C 3.3704 -0.0917 1.2731
N 3.4287 -1.1949 1.9024
O 4.2305 -1.0830 3.0409
C 3.4623 0.4572 -1.1270
C 2.7356 0.7110 -2.3979
N 2.8956 1.7476 -3.1918
N 2.0384 1.5536 -4.2321
N 1.3759 0.4572 -4.0865
N 1.8100 -0.0908 -2.9409
N 1.7673 -1.2129 -0.2760
H -1.7830 -3.2811 -0.7516
H -0.0236 -3.2245 -0.8269
H -0.8474 -3.0835 0.7427
H -3.0563 -1.4116 0.5236
H -1.8858 -0.8020 1.6817
H -4.2136 1.8600 -0.7638
H -3.0176 0.8367 -1.5651
H -4.4610 0.1140 -0.8485
H -1.3758 1.7330 1.6818
H -1.2541 1.8617 -0.0814
H -2.4423 2.8233 0.7909
H -3.4910 0.7326 2.7173
H -4.5126 1.7771 1.7245
H -4.7283 0.0247 1.6738
H 0.4703 -0.9166 1.4266
H 1.1967 1.4263 1.1268
H 0.9157 1.3251 -0.6277
H 3.9049 0.7867 1.6304
H 4.1963 -1.9664 3.4142
H 3.9826 1.3776 -0.8618
H 4.2208 -0.3133 -1.2857
H 1.3973 -0.9159 -2.5314
H 2.1214 -2.0309 0.2080

## C[P@@](C[C@@H](CC=O)B(O)O)c1nnsn1, C6H11BN3O3PS

Rotational constants (GHz): 0.786, 0.252, 0.223

26
C6H11BN3O3PS
C 0.8388 2.2063 -0.8755
P 1.4931 0.6219 -0.2485
C -0.0178 -0.4280 -0.2043
C -0.8508 -0.1660 1.0671
C -2.2840 -0.6457 0.8625
C -3.0817 0.2046 -0.0852
O -2.6845 1.2303 -0.5870
B -0.1974 -0.7653 2.3853
O 1.1300 -0.7072 2.6794
O -1.0205 -1.3627 3.2945
C 2.2559 -0.0260 -1.7701
N 2.4718 -1.3800 -1.8992
N 3.0813 -1.6635 -3.0040
S 3.3748 -0.2624 -3.8327
N 2.6959 0.7385 -2.7551
H 0.2261 2.6587 -0.0976
H 0.2316 2.0646 -1.7675
H 1.6684 2.8728 -1.1002
H 0.3101 -1.4688 -0.2481
H -0.6090 -0.2230 -1.0987
H -0.9100 0.9212 1.2107
H -2.8364 -0.6691 1.8064
H -2.3136 -1.6762 0.4936
H -4.1027 -0.1574 -0.3013
H 1.6597 -0.2558 2.0121
H -0.5292 -1.6616 4.0636

## C[P@@](CC(F)(F)F)[C@@H](O/C=N/OC#N)c1c(F)n[nH]c1C=O, C10H9F4N4O3P

Rotational constants (GHz): 0.338, 0.159, 0.142

31
C10H9F4N4O3P
C 2.5695 -1.1976 -1.0328
P 0.7940 -0.8908 -1.3625
C 0.0334 -2.3764 -0.5555
C -0.0119 -3.5759 -1.4623
F -0.5352 -4.6345 -0.8362
F 1.2133 -3.9320 -1.8796
F -0.7504 -3.3522 -2.5520
C 0.4495 0.2673 0.0583
O 1.1471 1.4868 -0.3163
C 1.3538 2.3678 0.6575
N 0.9673 2.1479 1.8536
O 1.3713 3.3062 2.6322
C 1.0788 3.1010 3.8795
N 0.8503 2.9869 5.0103
C -1.0010 0.5122 0.2540
C -1.7816 0.2084 1.3796
F -1.3465 -0.3592 2.4847
N -3.0540 0.5246 1.2496
N -3.1151 1.0532 0.0205
C -1.9299 1.0657 -0.6220
C -1.8234 1.6214 -1.9757
O -2.7910 2.0765 -2.5466
H 3.1231 -0.2840 -1.2425
H 2.7512 -1.5033 -0.0020
H 2.9270 -1.9757 -1.7036
H 0.5664 -2.6608 0.3526
H -0.9979 -2.1400 -0.2923
H 0.8841 -0.1067 0.9880
H 1.8708 3.2650 0.3412
H -3.9859 1.3996 -0.3443
H -0.8272 1.5985 -2.4358

## C[P@@](CC(F)(F)F)[C@@H](O/C=N\OC#N)c1c(F)n[nH]c1C=O, C10H9F4N4O3P

Rotational constants (GHz): 0.314, 0.158, 0.131

31
C10H9F4N4O3P
C -1.1905 -1.3067 -2.1894
P 0.1641 -1.1669 -0.9668
C 1.5161 -0.4679 -2.0262
C 2.2983 -1.5272 -2.7545
F 1.5111 -2.2692 -3.5486
F 3.2383 -0.9818 -3.5328
F 2.9121 -2.3628 -1.9136
C -0.3158 0.4704 -0.2100
O -1.5444 0.1713 0.4968
C -2.2058 1.2337 0.9536
N -3.2908 1.1839 1.6205
O -3.6490 -0.2087 1.7954
C -4.7559 -0.2760 2.4707
N -5.7393 -0.4206 3.0670
C 0.7270 0.9933 0.7079
C 1.4884 2.1645 0.5777
F 1.3940 3.0346 -0.4119
N 2.3569 2.3530 1.5492
N 2.1645 1.2885 2.3391
C 1.2154 0.4442 1.8906
C 0.8765 -0.7660 2.6546
O 1.4593 -1.0341 3.6818
H -2.1221 -1.4813 -1.6540
H -0.9985 -2.1620 -2.8337
H -1.2873 -0.4115 -2.8049
H 2.2235 0.0627 -1.3879
H 1.1258 0.2296 -2.7685
H -0.5275 1.2081 -0.9899
H -1.8200 2.2268 0.7572
H 2.6972 1.1757 3.1851
H 0.0784 -1.3977 2.2454

## C[P@@](CC(F)(F)F)[C@H](O/C=N/OC#N)c1c(F)n[nH]c1C=O, C10H9F4N4O3P

Rotational constants (GHz): 0.300, 0.191, 0.177

31
C10H9F4N4O3P
C 0.8711 2.5390 1.5895
P 1.5589 0.8483 1.4517
C 0.3607 0.0197 2.5981
C 0.7270 -1.3943 2.9528
F 0.8415 -2.1659 1.8533
F 1.8873 -1.4683 3.6046
F -0.2042 -1.9608 3.7257
C 0.8311 0.2584 -0.1726
O 1.6742 0.8776 -1.1764
C 1.7015 0.2799 -2.3609
N 1.0486 -0.7948 -2.5830
O 1.3305 -1.1734 -3.9581
C 0.6138 -2.2123 -4.2561
N -0.0002 -3.1401 -4.5825
C -0.6012 0.5344 -0.4603
C -1.2271 1.7424 -0.8192
F -0.6342 2.9067 -1.0105
N -2.5264 1.6373 -1.0078
N -2.7714 0.3445 -0.7683
C -1.6657 -0.3614 -0.4559
C -1.7576 -1.8120 -0.2529
O -2.8286 -2.3779 -0.2706
H 1.2034 2.9513 2.5418
H 1.2761 3.1588 0.7923
H -0.2172 2.5680 1.5497
H -0.6549 0.0235 2.1978
H 0.3571 0.5928 3.5254
H 1.0024 -0.8187 -0.1950
H 2.3199 0.7786 -3.0963
H -3.7008 -0.0289 -0.8590
H -0.8156 -2.3528 -0.0973